Enthalpies of isomers of C12H16SSi, calculated (isolated molecules, 298.15 K, from a machine-learned potential, ±0.2 kcal/mol)

isomer: relative enthalpy (kcal/mol)
C=C[C@@H]([SiH3])S/C=C\Cc1ccccc1: 0.1
C=C[C@@H]([SiH3])S/C=C/Cc1ccccc1: 0.0